Bonds broken and formed, computed (gas phase, 298.15 K, bond dissociation enthalpies in kJ/mol, from a machine-learned potential, ±2 kJ/mol):

OCCOc1cc[nH]c1 + F -> Fc1cc[nH]c1 + OCCO; broken C-O in OCCOc1cc[nH]c1 438, F-H in F 570; formed C-F in Fc1cc[nH]c1 535, O-H in OCCO 442; ΔH 1008 - 977 = 31 kJ/mol